Calculated reaction energies (isolated molecules, 298.15 K, ±0.6 kcal/mol):

reaction: type | heat of reaction (kcal/mol) | Gibbs energy of reaction (kcal/mol)
COCSSCCC#N + chlorine (ClCl) ⇌ COCSSC(Cl)CC#N + hydrogen chloride (Cl): chlorination of a saturated carbon | -26.8 | -25.9
COCSSCCC#N + methane (C) ⇌ hydrogen cyanide (C#N) + CCCSSCOC: exchange of groups with methane | 9.1 | 8.6
COCSSCCC#N + chlorine (ClCl) ⇌ COC(Cl)SSCCC#N + hydrogen chloride (Cl): chlorination of a saturated carbon | -31.0 | -29.8
COCSSCCC#N + water (O) ⇌ COCSSCCC(N)=O: addition of water to the C≡N bond | -18.0 | -6.5
COCSSCCC#N + methane (C) ⇌ CCC#N + COCSSC: exchange of groups with methane | 3.2 | 0.8
COCSSCCC#N + hydrogen ([H][H]) ⇌ COCS + N#CCCS: cleavage of the disulfide with hydrogen | -3.9 | -7.7